## Bond strengths, computed (gas phase, 298.15 K, ±2 kJ/mol)

### C#Cc1cscc1Br

| bond | radicals formed | bond dissociation enthalpy (kJ/mol) |
| --- | --- | --- |
| C-C | [C]#C + Brc1[c]csc1 | 599 |
| C-Br | C#Cc1[c]csc1 + [Br] | 351 |
| C-H | [C]#Cc1cscc1Br + [H] | 546 |
| C-H | C#Cc1[c]scc1Br + [H] | 497 |
| C-H | C#Cc1cs[c]c1Br + [H] | 500 |

### C#Cc1cscc1C

| bond | radicals formed | bond dissociation enthalpy (kJ/mol) |
| --- | --- | --- |
| C-C | [C]#C + Cc1[c]csc1 | 599 |
| C-C | C#Cc1[c]csc1 + [CH3] | 453 |
| C-H | [C]#Cc1cscc1C + [H] | 539 |
| C-H | C#Cc1[c]scc1C + [H] | 496 |
| C-H | C#Cc1cs[c]c1C + [H] | 493 |
| C-H | C#Cc1cscc1[CH2] + [H] | 378 |

### C#Cc1cscc1C#N

| bond | radicals formed | bond dissociation enthalpy (kJ/mol) |
| --- | --- | --- |
| C-C | [C]#C + N#Cc1[c]csc1 | 598 |
| C-C | C#Cc1[c]csc1 + [C]#N | 569 |
| C-H | [C]#Cc1cscc1C#N + [H] | 552 |
| C-H | C#Cc1[c]scc1C#N + [H] | 500 |
| C-H | C#Cc1cs[c]c1C#N + [H] | 500 |

### C#Cc1cscc1CC

| bond | radicals formed | bond dissociation enthalpy (kJ/mol) |
| --- | --- | --- |
| C-C | [C]#C + CCc1[c]csc1 | 599 |
| C-C | C#Cc1[c]csc1 + [CH2]C | 448 |
| C-C | C#Cc1cscc1[CH2] + [CH3] | 327 |
| C-H | [C]#Cc1cscc1CC + [H] | 538 |
| C-H | C#Cc1[c]scc1CC + [H] | 496 |
| C-H | C#Cc1cs[c]c1CC + [H] | 493 |
| C-H | C#Cc1cscc1[CH]C + [H] | 367 |
| C-H | C#Cc1cscc1C[CH2] + [H] | 426 |

### C#Cc1cscc1CO

| bond | radicals formed | bond dissociation enthalpy (kJ/mol) |
| --- | --- | --- |
| C-C | [C]#C + OCc1[c]csc1 | 602 |
| C-C | C#Cc1[c]csc1 + [CH2]O | 436 |
| C-O | C#Cc1cscc1[CH2] + [OH] | 343 |
| C-H | [C]#Cc1cscc1CO + [H] | 537 |
| C-H | C#Cc1[c]scc1CO + [H] | 497 |
| C-H | C#Cc1cs[c]c1CO + [H] | 494 |
| C-H | C#Cc1cscc1[CH]O + [H] | 351 |
| O-H | C#Cc1cscc1C[O] + [H] | 441 |

### C#Cc1cscc1F

| bond | radicals formed | bond dissociation enthalpy (kJ/mol) |
| --- | --- | --- |
| C-C | [C]#C + Fc1[c]csc1 | 598 |
| C-F | C#Cc1[c]csc1 + [F] | 525 |
| C-H | [C]#Cc1cscc1F + [H] | 546 |
| C-H | C#Cc1[c]scc1F + [H] | 498 |
| C-H | C#Cc1cs[c]c1F + [H] | 504 |

### C#Cc1cscc1O

| bond | radicals formed | bond dissociation enthalpy (kJ/mol) |
| --- | --- | --- |
| C-C | [C]#C + Oc1[c]csc1 | 606 |
| C-O | C#Cc1[c]csc1 + [OH] | 477 |
| C-H | [C]#Cc1cscc1O + [H] | 532 |
| C-H | C#Cc1[c]scc1O + [H] | 497 |
| C-H | C#Cc1cs[c]c1O + [H] | 502 |
| O-H | C#Cc1cscc1[O] + [H] | 356 |

### C#Cc1cscc1OC

| bond | radicals formed | bond dissociation enthalpy (kJ/mol) |
| --- | --- | --- |
| C-C | [C]#C + COc1[c]csc1 | 599 |
| C-O | C#Cc1[c]csc1 + C[O] | 433 |
| C-O | C#Cc1cscc1[O] + [CH3] | 258 |
| C-H | [C]#Cc1cscc1OC + [H] | 540 |
| C-H | C#Cc1[c]scc1OC + [H] | 497 |
| C-H | C#Cc1cs[c]c1OC + [H] | 497 |
| C-H | C#Cc1cscc1O[CH2] + [H] | 411 |